Calculated positions (Å) and forces (eV/Å, ±0.009), a distorted molecule. Atoms in the order of the SMILES, hydrogens last

CC(=O)N[C@H]1CC[C@@H](C(C)(C)C)C1=O

Energy above the relaxed shape: 0.37 eV

33
positions, forces
C -4.59 1.73 -0.75 0.00 -0.02 0.04
C -3.16 2.03 -0.35 0.01 -0.03 -0.01
O -2.83 3.09 0.14 0.00 0.02 0.00
N -2.27 1.02 -0.57 -0.02 0.00 -0.01
C -0.87 1.25 -0.37 0.01 0.00 0.02
C -0.34 1.29 1.05 0.00 0.00 0.00
C 1.17 1.08 0.85 0.00 -0.01 0.01
C 1.31 0.07 -0.31 0.01 -0.01 0.00
C 1.80 -1.35 0.10 -0.01 -0.10 -0.13
C 1.94 -2.24 -1.14 0.05 0.05 0.00
C 0.83 -2.00 1.09 0.51 -3.31 -5.04
C 3.18 -1.22 0.74 0.00 -0.01 0.03
C -0.07 0.10 -0.97 -0.02 -0.04 -0.05
O -0.52 -0.67 -1.79 0.02 0.04 0.04
H -4.89 2.45 -1.51 -0.01 0.01 -0.01
H -4.72 0.72 -1.14 0.00 0.01 0.00
H -5.23 1.87 0.12 0.01 0.00 -0.01
H -2.52 0.24 -1.15 0.00 0.01 0.01
H -0.56 2.17 -0.88 0.00 0.00 0.00
H -0.77 0.46 1.62 0.00 0.00 0.00
H -0.59 2.22 1.55 0.00 0.00 0.00
H 1.65 0.74 1.76 0.00 0.00 -0.01
H 1.63 2.03 0.58 0.00 0.00 0.01
H 2.02 0.44 -1.06 0.00 0.00 0.00
H 0.99 -2.42 -1.62 0.00 0.00 0.00
H 2.62 -1.78 -1.87 -0.01 -0.01 0.00
H 2.37 -3.20 -0.84 0.00 -0.01 0.00
H -0.16 -2.13 0.65 0.03 -0.06 -0.08
H 0.75 -1.48 1.89 -0.57 3.50 5.32
H 1.20 -2.98 1.37 0.00 -0.05 -0.10
H 3.89 -0.74 0.06 0.00 0.00 0.00
H 3.16 -0.65 1.67 0.01 0.00 0.00
H 3.57 -2.22 0.97 0.00 0.02 0.00